## Bond dissociation enthalpies (calculated, gas phase, 298.15 K, from a machine-learned potential, ±2 kJ/mol)

### COC(=O)c1ccc2cccnc2c1

| bond | radicals formed | bond dissociation enthalpy (kJ/mol) |
| --- | --- | --- |
| C-O | [CH3] + [O]C(=O)c1ccc2cccnc2c1 | 368.2 |
| C-H | [CH2]OC(=O)c1ccc2cccnc2c1 + [H] | 415.1 |
| C-O | C[O] + O=[C]c1ccc2cccnc2c1 | 420.9 |
| C-H | COC(=O)c1ccc2cc[c]nc2c1 + [H] | 444.8 |
| C-C | CO[C]=O + [c]1ccc2cccnc2c1 | 450.3 |
| C-H | COC(=O)c1ccc2[c]ccnc2c1 + [H] | 470.9 |
| C-H | COC(=O)c1c[c]c2cccnc2c1 + [H] | 473.2 |
| C-H | COC(=O)c1ccc2c[c]cnc2c1 + [H] | 474.4 |
| C-H | COC(=O)c1[c]cc2cccnc2c1 + [H] | 479.1 |
| C-H | COC(=O)c1[c]c2ncccc2cc1 + [H] | 485.0 |

### COc1ccc2ccc(C#N)cc2n1

| bond | radicals formed | bond dissociation enthalpy (kJ/mol) |
| --- | --- | --- |
| C-O | [CH3] + N#Cc1ccc2ccc([O])nc2c1 | 321.5 |
| C-H | [CH2]Oc1ccc2ccc(C#N)cc2n1 + [H] | 413.8 |
| C-O | C[O] + N#Cc1ccc2cc[c]nc2c1 | 443.8 |
| C-H | COc1c[c]c2ccc(C#N)cc2n1 + [H] | 473.8 |
| C-H | COc1ccc2[c]cc(C#N)cc2n1 + [H] | 474.4 |
| C-H | COc1[c]cc2ccc(C#N)cc2n1 + [H] | 480.4 |
| C-H | COc1ccc2c[c]c(C#N)cc2n1 + [H] | 481.5 |
| C-H | COc1ccc2ccc(C#N)[c]c2n1 + [H] | 487.6 |
| C-C | COc1ccc2cc[c]cc2n1 + [C]#N | 558.7 |